Bonds broken and formed, calculated (isolated molecules, 298.15 K, bond dissociation enthalpies in kJ/mol, from a machine-learned potential, ±2 kJ/mol)

O=C(O)CC=CCOO + S (hydrogen sulfide) -> OOCC=CS + CC(=O)O (acetic acid)
Broken: C-C in O=C(O)CC=CCOO 415.2, S-H in S (hydrogen sulfide) 380.5
Formed: C-S in OOCC=CS 366.3, C-H in CC(=O)O (acetic acid) 412.6
ΔH = 795.7 - 778.9 = 16.8 kJ/mol